# Calculated bond lengths and angles of O=C(N[C@H]1C[C@@H]2CCCC[C@H]21)n1cncc1B(O)O (gas phase, atoms numbered as in the SMILES, hydrogens last)

bond: length (Å)
O1=C2: 1.218
C2-N3: 1.348
N3-C4: 1.454
C4-C5: 1.555
C5-C6: 1.545
C6-C7: 1.508
C7-C8: 1.540
C8-C9: 1.539
C9-C10: 1.541
C10-C11: 1.507
C2-N12: 1.410
N12:C13: 1.377
C13:N14: 1.302
N14:C15: 1.378
C15:C16: 1.371
C16-B17: 1.565
B17-O18: 1.349
B17-O19: 1.366
C11-C4: 1.547
C16:N12: 1.403
C11-C6: 1.527
N3-H20: 1.004
C4-H21: 1.088
C5-H22: 1.090
C5-H23: 1.089
C6-H24: 1.095
C7-H25: 1.091
C7-H26: 1.094
C8-H27: 1.094
C8-H28: 1.091
C9-H29: 1.094
C9-H30: 1.091
C10-H31: 1.090
C10-H32: 1.094
C11-H33: 1.096
C13-H34: 1.077
C15-H35: 1.076
O18-H36: 0.971
O19-H37: 0.959

angle: value (degrees)
O1-C2-N3: 122.8
O1-C2-N12: 122.5
N3-C2-N12: 114.7
C2-N3-C4: 119.6
N3-C4-C5: 110.1
N3-C4-C11: 113.3
C5-C4-C11: 86.5
C4-C5-C6: 87.2
C5-C6-C7: 131.1
C5-C6-C11: 87.5
C7-C6-C11: 112.0
C6-C7-C8: 105.1
C7-C8-C9: 114.3
C8-C9-C10: 114.6